Heats of reaction, calculated (gas phase, 298.15 K, from a machine-learned potential, ±0.03 eV)

reaction: type, heat of reaction (eV)
- C=CC(NC=CCC(C)(O)OC)c1ccncc1 → C=CC(NC=CCC(C)=O)c1ccncc1 + CO: reverse of the addition of methanol to the carbonyl group, 0.313
- C=CC(NC=CCC(C)=NO)c1ccncc1 + O → C=CC(NC=CCC(C)=O)c1ccncc1 + NO: reverse of the oxime formation, 0.352
- CC(=O)CC=CNC(c1ccncc1)C(C)Cl → C=CC(NC=CCC(C)=O)c1ccncc1 + Cl: reverse of the addition of hydrogen chloride to the C=C bond, 0.780
- CC(=O)CC=CNC(c1ccncc1)C(C)O → C=CC(NC=CCC(C)=O)c1ccncc1 + O: reverse of the addition of water to the C=C bond, 0.536
- C=CC(NC=CCC(C)=O)c1ccncc1Cl + Cl → C=CC(NC=CCC(C)=O)c1ccncc1 + ClCl: reverse of the chlorination of the aromatic ring, 1.250
- C=CC(NC=CCC(C)(O)C#N)c1ccncc1 → C=CC(NC=CCC(C)=O)c1ccncc1 + C#N: reverse of the addition of hydrogen cyanide to the carbonyl group, 0.382
- C=CC(NC=CCC(C)=O)c1ccncc1[N+](=O)[O-] + O → C=CC(NC=CCC(C)=O)c1ccncc1 + O[N+](=O)[O-]: reverse of the nitration of the aromatic ring with nitric acid, 1.154
- C=CC(NC=CCC=O)c1ccncc1 + CC → C=CC(NC=CCC(C)=O)c1ccncc1 + C: reverse of the exchange of groups with methane, -0.459
- CCC=CNC(C(N)=O)C(Br)CBr → C=CC(NC=CCC)C(N)=O + BrBr: reverse of the addition of bromine to the C=C bond, 1.296
- C=CC(C)NC=CCC + NC=O → C=CC(NC=CCC)C(N)=O + C: reverse of the exchange of groups with methane, -0.419
- CCC=CNC(CCBr)C(N)=O → C=CC(NC=CCC)C(N)=O + Br: reverse of the addition of hydrogen bromide to the C=C bond, 0.735
- C=CC(NC=CCCCl)C(N)=O + Cl → C=CC(NC=CCC)C(N)=O + ClCl: reverse of the chlorination of a saturated carbon, 1.220
- C=CC(NC(Br)C(Br)CC)C(N)=O → C=CC(NC=CCC)C(N)=O + BrBr: reverse of the addition of bromine to the C=C bond, 1.294
- C=CNC(C=C)C(N)=O + CCC → C=CC(NC=CCC)C(N)=O + C: reverse of the exchange of groups with methane, -0.132
- CCC=CNC(C(N)=O)C1CC=CCC1 → C=CC(NC=CCC)C(N)=O + C=CC=C: reverse of the Diels-Alder reaction with 1,3-butadiene, 1.730
- CCC=CNC(CCCl)C(N)=O → C=CC(NC=CCC)C(N)=O + Cl: reverse of the addition of hydrogen chloride to the C=C bond, 0.653
- C=C + CC(=O)NC(C)NC=CCCO → C=CC(NC=CCCO)NC(C)=O + C: reverse of the exchange of groups with methane, -0.189
- CC(=O)NC(NC=CCCO)C(Br)CBr → C=CC(NC=CCCO)NC(C)=O + BrBr: reverse of the addition of bromine to the C=C bond, 1.219
- C=CC(NC=CCC=O)NC(C)=O + [H][H] → C=CC(NC=CCCO)NC(C)=O: reverse of the loss of hydrogen from the alcohol, -0.880
- C=CC + CC(=O)NCNC=CCCO → C=CC(NC=CCCO)NC(C)=O + C: reverse of the exchange of groups with methane, -0.339
- CC(=O)NC(NC=CCCO)C1CC=CCC1 → C=CC(NC=CCCO)NC(C)=O + C=CC=C: reverse of the Diels-Alder reaction with 1,3-butadiene, 1.722
- CCC(NC=CCCO)NC(C)=O → C=CC(NC=CCCO)NC(C)=O + [H][H]: reverse of the hydrogenation of the C=C bond, 1.215
- C=CC(NC=CC(Cl)CO)NC(C)=O + Cl → C=CC(NC=CCCO)NC(C)=O + ClCl: reverse of the chlorination of a saturated carbon, 1.206
- C=CC(NC=CCCO)NC(=O)CCl + Cl → C=CC(NC=CCCO)NC(C)=O + ClCl: reverse of the chlorination of a saturated carbon, 1.175
- C=CC(NCCCCl)C(F)(F)F → C=CC(NC=CCCl)C(F)(F)F + [H][H]: reverse of the hydrogenation of the C=C bond, 1.069
- C=CC(NC=CC)C(F)(F)F + CCl → C=CC(NC=CCCl)C(F)(F)F + C: reverse of the exchange of groups with methane, -0.223
- C=CC(NC1CC=CCC1CCl)C(F)(F)F → C=CC(NC=CCCl)C(F)(F)F + C=CC=C: reverse of the Diels-Alder reaction with 1,3-butadiene, 1.636
- C=CC(NC(Br)CCCl)C(F)(F)F → C=CC(NC=CCCl)C(F)(F)F + Br: reverse of the addition of hydrogen bromide to the C=C bond, 0.761
- CC(Br)C(NC=CCCl)C(F)(F)F → C=CC(NC=CCCl)C(F)(F)F + Br: reverse of the addition of hydrogen bromide to the C=C bond, 0.776
- C=CC(NCC(Cl)CCl)C(F)(F)F → C=CC(NC=CCCl)C(F)(F)F + Cl: reverse of the addition of hydrogen chloride to the C=C bond, 0.464
- C=CC(NC=CC(Cl)Cl)C(F)(F)F + Cl → C=CC(NC=CCCl)C(F)(F)F + ClCl: reverse of the chlorination of a saturated carbon, 1.157
- C=CC(NC=CCO)C(F)(F)F + Cl → C=CC(NC=CCCl)C(F)(F)F + O: reverse of the exchange of chlorine for hydroxyl, -0.267
- C=CC(N)NC=CCF + 2 O → C=CC(NC=CCF)[N+](=O)[O-] + 3 [H][H]: reverse of the reduction of the nitro group with hydrogen, 4.567
- C=CC(NC(O)CCF)[N+](=O)[O-] → C=CC(NC=CCF)[N+](=O)[O-] + O: reverse of the addition of water to the C=C bond, 0.533
- C=CC(NCCCF)[N+](=O)[O-] → C=CC(NC=CCF)[N+](=O)[O-] + [H][H]: reverse of the hydrogenation of the C=C bond, 1.104
- C=CC(NC=CC(F)Cl)[N+](=O)[O-] + Cl → C=CC(NC=CCF)[N+](=O)[O-] + ClCl: reverse of the chlorination of a saturated carbon, 1.337
- C=CC + O=[N+]([O-])CNC=CCF → C=CC(NC=CCF)[N+](=O)[O-] + C: reverse of the exchange of groups with methane, -0.184
- CC(O)C(NC=CCF)[N+](=O)[O-] → C=CC(NC=CCF)[N+](=O)[O-] + O: reverse of the addition of water to the C=C bond, 0.660
- CCC(NC=CCF)[N+](=O)[O-] → C=CC(NC=CCF)[N+](=O)[O-] + [H][H]: reverse of the hydrogenation of the C=C bond, 1.397
- O=[N+]([O-])C(NC=CCF)C(Br)CBr → C=CC(NC=CCF)[N+](=O)[O-] + BrBr: reverse of the addition of bromine to the C=C bond, 1.208
- C=CC(Cl)(NC=CCN)C1CC1 + Cl → C=CC(NC=CCN)C1CC1 + ClCl: reverse of the chlorination of a saturated carbon, 1.435
- CCC(NC=CCN)C1CC1 → C=CC(NC=CCN)C1CC1 + [H][H]: reverse of the hydrogenation of the C=C bond, 1.299
- NCC=CNC(C1CC=CCC1)C1CC1 → C=CC(NC=CCN)C1CC1 + C=CC=C: reverse of the Diels-Alder reaction with 1,3-butadiene, 1.690
- NCC=CNC(CCCl)C1CC1 → C=CC(NC=CCN)C1CC1 + Cl: reverse of the addition of hydrogen chloride to the C=C bond, 0.729
- C=CC(NCC(O)CN)C1CC1 → C=CC(NC=CCN)C1CC1 + O: reverse of the addition of water to the C=C bond, 0.295
- CC(O)C(NC=CCN)C1CC1 → C=CC(NC=CCN)C1CC1 + O: reverse of the addition of water to the C=C bond, 0.571
- C=CNC(C=C)C1CC1 + CCN → C=CC(NC=CCN)C1CC1 + C: reverse of the exchange of groups with methane, -0.192
- C=CC(CCC)NC=CCN → C=CC(NC=CCN)C1CC1 + [H][H]: reverse of the opening of the three-membered ring with hydrogen, 1.524